Tautomeric equilibria (computed, gas phase, 298.15 K, ±1.7 kJ/mol):

tautomer A: tautomer B, ΔH (A to B) (kJ/mol), ΔG (A to B) (kJ/mol), B at equilibrium (%)
- ON=CC1C2CCCC12: O=NCC1C2CCCC21, 69, 68, <1
- ON=CC1CCC(S)O1: O=NCC1CCC(S)O1, 61, 60, <1
- ON=CC1CCC2CC12: O=NCC1CCC2CC12, 66, 65, <1
- ON=CC1CCCC1O: O=NCC1CCCC1O, 71, 67, <1
- ON=CC1CCCCO1: O=NCC1CCCCO1, 59, 57, <1
- ON=CC1CCCCS1: O=NCC1CCCCS1, 63, 60, <1